Reaction enthalpies from bond strengths, calculated (gas phase, 298.15 K, bond dissociation enthalpies in kJ/mol, from a machine-learned potential, ±2 kJ/mol):

CCC1CC(N)OC1=O + chlorine (ClCl) → CCC1(Cl)CC(N)OC1=O + hydrogen chloride (Cl); broken C-H in CCC1CC(N)OC1=O 383.9, Cl-Cl in chlorine (ClCl) 242.0; formed C-Cl in CCC1(Cl)CC(N)OC1=O 317.0, H-Cl in hydrogen chloride (Cl) 431.1; ΔH 625.9 - 748.1 = -122.2 kJ/mol

CCC1CC(O)OC1=O + hydrogen chloride (Cl) → O=C1OC(O)CC1CCCl + hydrogen ([H][H]); broken C-H in CCC1CC(O)OC1=O 425.8, Cl-H in hydrogen chloride (Cl) 431.1; formed C-Cl in O=C1OC(O)CC1CCCl 354.5, H-H in hydrogen ([H][H]) 435.4; ΔH 856.9 - 789.9 = 67.0 kJ/mol

CCC1CC(S)OC1=O + hydrogen bromide (Br) → CC(Br)C1CC(S)OC1=O + hydrogen ([H][H]); broken C-H in CCC1CC(S)OC1=O 414.3, Br-H in hydrogen bromide (Br) 364.7; formed C-Br in CC(Br)C1CC(S)OC1=O 294.3, H-H in hydrogen ([H][H]) 435.4; ΔH 779.0 - 729.7 = 49.3 kJ/mol

CCC1CCC(=O)O1 + chlorine (ClCl) → hydrogen chloride (Cl) + CCC1CC(Cl)C(=O)O1; broken H-C in CCC1CCC(=O)O1 398.8, Cl-Cl in chlorine (ClCl) 242.0; formed H-Cl in hydrogen chloride (Cl) 431.1, C-Cl in CCC1CC(Cl)C(=O)O1 318.6; ΔH 640.8 - 749.7 = -108.9 kJ/mol